## Isomers (computed, gas phase, 298.15 K)

### C4H6F2O2 (±0.18 kcal/mol)

isomer	relative enthalpy (kcal/mol)
OOC/C=C/C(F)F	0.0
OOC/C=C\C(F)F	1.3

### C17H23ClO2S (±0.3 kcal/mol)

isomer	relative enthalpy (kcal/mol)
O=C(CCS[C@@H]1CC[C@@H](Cl)[C@H](CCO)C1)c1ccccc1	0.0
O=C(CCS[C@@H]1CC[C@@H](Cl)[C@@H](CCO)C1)c1ccccc1	1.0
O=C(CCS[C@@H]1CC[C@H](Cl)[C@H](CCO)C1)c1ccccc1	2.0
O=C(CCS[C@@H]1CC[C@H](Cl)[C@@H](CCO)C1)c1ccccc1	3.3

### C9H21N3O (±0.6 kcal/mol)

isomer	relative enthalpy (kcal/mol)
CN(C)CNC(=O)NCC(C)(C)C	0.0
CN(C)[C@@H](N)C(=O)NCC(C)(C)C	4.5
CN(C)CNC(=O)[C@@H](N)C(C)(C)C	8.0
NC[C@@H]1CCCCC[C@](O)(CN)N1	14.9
CCO[C@@H]1CCNC[C@H]1N(C)CN	36.8
CN(C)[C@@]1(CCO)CCC[C@H]1NN	53.6

### C15H23N (±0.3 kcal/mol)

isomer	relative enthalpy (kcal/mol)
C#C[C@@H]1C[C@H](/C=C/C=C)CN[C@H]1CC(C)C	0.0
C#C[C@@H]1C[C@@H](/C=C\C=C)CN[C@@H]1CC(C)C	2.1
C#C[C@@H]1C[C@@H](/C=C\C=C)CN[C@H]1CC(C)C	3.1
C#C[C@@H]1C[C@@H](/C=C/C=C)CN[C@H]1CC(C)C	3.4